Reaction thermochemistry (computed, isolated molecules, 298.15 K, machine-learned potential, ±0.03 eV)

reaction	reaction enthalpy (eV)	ΔG (eV)	log10 K
CP(C)CC(=O)C=CO + hydrogen bromide, Br → CP(C)CC(=O)CC(O)Br	-0.339	0.118	-2.0
CP(C)CC(=O)C=CO + water, O → CP(C)CC(=O)C(O)CO	0.095	0.567	-9.6
CP(C)CC(=O)C=CO + hydrogen chloride, Cl → CP(C)CC(=O)C(Cl)CO	0.020	0.451	-7.6
CP(C)CC(=O)C=CO + chlorine, ClCl → CP(C)C(Cl)C(=O)C=CO + hydrogen chloride, Cl	-1.113	-1.100	18.6
OCCC(F)(F)F + methane, C → 1-propanol, CCCO + fluoroform, FC(F)F	0.420	0.339	-5.7
OCCC(F)(F)F + chlorine, ClCl → OCC(Cl)C(F)(F)F + hydrogen chloride, Cl	-1.100	-1.071	18.1
OCCC(F)(F)F + chlorine, ClCl → OC(Cl)CC(F)(F)F + hydrogen chloride, Cl	-1.339	-1.309	22.1
OCCC(F)(F)F + methane, C → CCC(F)(F)F + methanol, CO	0.194	0.104	-1.8
C=CC=C=CC(C)=O + methane, C → C=CC=C=CC + acetaldehyde, CC=O	0.494	0.413	-7.0
C=CC=C=CC(C)=O + 1,3-butadiene, C=CC=C → C=CC1CC=CCC1=CC(C)=O	-1.993	-1.341	22.7
C=CC=C=CC(C)=O + hydroxylamine, NO → C=CC=C=CC(C)=NO + water, O	-0.494	-0.417	7.1
C=CC=C=CC(C)=O + hydrogen bromide, Br → CC(=O)C=C=CCCBr	-0.580	-0.106	1.8